A distorted molecule, calculated forces (meV/Å, ±9) and positions (Å). Atoms in the order of the SMILES, hydrogens last

C=C/C=C/C(=C)P(C)C

Energy above the relaxed shape: 997 meV

{"atoms": ["C", "C", "C", "C", "C", "C", "P", "C", "C", "H", "H", "H", "H", "H", "H", "H", "H", "H", "H", "H", "H", "H"],
 "forces": [[24.0, 17.0, 48.0], [-6.0, -7.0, -23.0], [-4.0, 12.0, -52.0], [18.0, 0.0, 40.0], [-17.0, -31.0, 101.0], [27.0, 16.0, -53.0], [-95.0, -188.0, -180.0], [-1629.0, -2700.0, -1901.0], [1.0, 6.0, -7.0], [-7.0, -6.0, 2.0], [-15.0, -12.0, -19.0], [1.0, 1.0, -4.0], [6.0, 4.0, 7.0], [-23.0, -15.0, -9.0], [-4.0, 2.0, 7.0], [-14.0, -16.0, 20.0], [-163.0, -208.0, -116.0], [2002.0, 3359.0, 2233.0], [-99.0, -256.0, -106.0], [-8.0, 4.0, -11.0], [-3.0, 16.0, 15.0], [6.0, 3.0, 6.0]],
 "positions": [[1.5, 2.609, -2.822], [1.464, 2.358, -1.506], [0.59, 1.371, -0.903], [0.557, 1.13, 0.42], [-0.299, 0.154, 1.093], [-0.366, 0.161, 2.438], [-1.289, -0.971, 0.042], [-2.043, -2.078, 1.291], [0.057, -2.084, -0.543], [2.166, 3.351, -3.236], [0.858, 2.073, -3.508], [2.116, 2.908, -0.836], [-0.072, 0.828, -1.571], [1.214, 1.707, 1.067], [0.206, 0.881, 3.01], [-0.988, -0.523, 2.994], [-2.809, -1.549, 1.856], [-2.675, -3.138, 0.594], [-1.307, -2.498, 1.977], [0.631, -2.486, 0.292], [-0.388, -2.906, -1.103], [0.727, -1.541, -1.206]]}